Heats of reaction, calculated (isolated molecules, 298.15 K, from a machine-learned potential, ±0.7 kcal/mol)

| reaction | ΔH (kcal/mol) | Gibbs energy of reaction (kcal/mol) |
| --- | --- | --- |
| COc1ccc(C2CC2)cn1 + hydrogen, [H][H] → CCCc1ccc(OC)nc1 | -35.9 | -28.3 |
| COc1ccc(C2CC2)cn1 + nitric acid, O[N+](=O)[O-] → COc1ccc(C2CC2)c([N+](=O)[O-])n1 + water, O | -27.9 | -26.7 |
| COc1ccc(CN)cn1 + nitric acid, O[N+](=O)[O-] → COc1ncc(CN)cc1[N+](=O)[O-] + water, O | -24.0 | -22.8 |
| COc1ccc(CN)cn1 + chlorine, ClCl → COc1ccc(CN)c(Cl)n1 + hydrogen chloride, Cl | -31.2 | -30.5 |